## Effects of one substituent, computed (gas phase, 298.15 K, machine-learned potential, ±2 kJ/mol)

### Bond dissociation enthalpy

substituent,molecule,product,bond dissociation enthalpy (kJ/mol)
methylthio,COCC(N)(C#N)CSC,COC[C](C#N)CSC + [NH2],321.7
H,COCC(C)(N)C#N,COC[C](C)C#N + [NH2],331.1
4-methylphenyl,COCC(N)(C#N)Cc1ccc(C)cc1,COC[C](C#N)Cc1ccc(C)cc1 + [NH2],333.0
4-aminophenyl,COCC(N)(C#N)Cc1ccc(N)cc1,COC[C](C#N)Cc1ccc(N)cc1 + [NH2],333.0
methylsulfonyl,COCC(N)(C#N)CS(C)(=O)=O,COC[C](C#N)CS(C)(=O)=O + [NH2],333.2
fluoro,COCC(N)(C#N)CF,COC[C](C#N)CF + [NH2],335.3
ethynyl,C#CCC(N)(C#N)COC,C#CC[C](C#N)COC + [NH2],335.5

### Deprotonation enthalpy

substituent,molecule,product,deprotonation enthalpy (kJ/mol)
cyano,CN(C)CC(=O)Nc1cccc(C#N)c1,CN(C)CC(=O)[N-]c1cccc(C#N)c1,1425.5
formyl,CN(C)CC(=O)Nc1cccc(C=O)c1,CN(C)CC(=O)[N-]c1cccc(C=O)c1,1436.9
trifluoromethyl,CN(C)CC(=O)Nc1cccc(C(F)(F)F)c1,CN(C)CC(=O)[N-]c1cccc(C(F)(F)F)c1,1437.4
acetoxy,CC(=O)Oc1cccc(NC(=O)CN(C)C)c1,CC(=O)Oc1cccc([N-]C(=O)CN(C)C)c1,1444.5
chloro,CN(C)CC(=O)Nc1cccc(Cl)c1,CN(C)CC(=O)[N-]c1cccc(Cl)c1,1444.6
carboxy,CN(C)CC(=O)Nc1cccc(C(=O)O)c1,CN(C)CC(=O)[N-]c1cccc(C(=O)O)c1,1446.0
methoxycarbonyl,COC(=O)c1cccc(NC(=O)CN(C)C)c1,COC(=O)c1cccc([N-]C(=O)CN(C)C)c1,1448.3
acetamido,CC(=O)Nc1cccc(NC(=O)CN(C)C)c1,CC(=O)Nc1cccc([N-]C(=O)CN(C)C)c1,1451.5
ethynyl,C#Cc1cccc(NC(=O)CN(C)C)c1,C#Cc1cccc([N-]C(=O)CN(C)C)c1,1452.0
hydroxymethyl,CN(C)CC(=O)Nc1cccc(CO)c1,CN(C)CC(=O)[N-]c1cccc(CO)c1,1453.2
methylthio,CSc1cccc(NC(=O)CN(C)C)c1,CSc1cccc([N-]C(=O)CN(C)C)c1,1455.3
hydroxy,CN(C)CC(=O)Nc1cccc(O)c1,CN(C)CC(=O)[N-]c1cccc(O)c1,1458.2
vinyl,C=Cc1cccc(NC(=O)CN(C)C)c1,C=Cc1cccc([N-]C(=O)CN(C)C)c1,1460.7
isopropyl,CC(C)c1cccc(NC(=O)CN(C)C)c1,CC(C)c1cccc([N-]C(=O)CN(C)C)c1,1466.4
H,CN(C)CC(=O)Nc1ccccc1,CN(C)CC(=O)[N-]c1ccccc1,1467.0
ethyl,CCc1cccc(NC(=O)CN(C)C)c1,CCc1cccc([N-]C(=O)CN(C)C)c1,1467.9
tert-butyl,CN(C)CC(=O)Nc1cccc(C(C)(C)C)c1,CN(C)CC(=O)[N-]c1cccc(C(C)(C)C)c1,1468.7
methyl,Cc1cccc(NC(=O)CN(C)C)c1,Cc1cccc([N-]C(=O)CN(C)C)c1,1469.6
cyclopropyl,CN(C)CC(=O)Nc1cccc(C2CC2)c1,CN(C)CC(=O)[N-]c1cccc(C2CC2)c1,1470.4
dimethylamino,CN(C)CC(=O)Nc1cccc(N(C)C)c1,CN(C)CC(=O)[N-]c1cccc(N(C)C)c1,1471.5

### Diels-Alder reaction with 1,3-butadiene with C=CC=C

substituent,molecule,product,reaction enthalpy (kJ/mol)
cyanomethyl,C=CC(O)OC(=O)CCC#N,N#CCCC(=O)OC(O)C1CC=CCC1,-177.5
4-nitrophenyl,C=CC(O)OC(=O)Cc1ccc([N+](=O)[O-])cc1,O=C(Cc1ccc([N+](=O)[O-])cc1)OC(O)C1CC=CCC1,-177.5
H,C=CC(O)OC(C)=O,CC(=O)OC(O)C1CC=CCC1,-176.4
formyl,C=CC(O)OC(=O)CC=O,O=CCC(=O)OC(O)C1CC=CCC1,-175.9
acetamido,C=CC(O)OC(=O)CNC(C)=O,CC(=O)NCC(=O)OC(O)C1CC=CCC1,-174.8
aminomethyl,C=CC(O)OC(=O)CCN,NCCC(=O)OC(O)C1CC=CCC1,-171.9